Computed conformers (isolated molecules, atoms numbered as in the SMILES, hydrogens last, machine-learned potential, ±0.1 kcal/mol)

FC(F)(F)O[C@H]1CC[C@@H](C#Cc2ncnc3c2CC3)C1

conformer: shape | energy above the lowest (kcal/mol)
1: F1-C2-O5-C6 -65°; C2-O5-C6-C7 152° | 0.00
2: F1-C2-O5-C6 -175°; C2-O5-C6-C7 96° | 0.20
3: F1-C2-O5-C6 -65°; C2-O5-C6-C7 153° | 0.22
4: F1-C2-O5-C6 177°; C2-O5-C6-C7 154° | 1.06

C/C=C/c1cccc(C(C)(C)C)c1

1: C2-C3-C4-C5 6°; C7-C8-C9-C10 1° | 0.00
2: C2-C3-C4-C5 -163°; C7-C8-C9-C10 3° | 0.13

C/C=C\c1cccc(C(C)(C)C)c1

1: C2-C3-C4-C5 -141°; C7-C8-C9-C10 3° | 0.00
2: C2-C3-C4-C5 39°; C7-C8-C9-C10 0° | 0.26
3: C2-C3-C4-C5 -86°; C7-C8-C9-C10 -64° | 1.73

CSCC(=O)C(=O)Cc1ccc(N)cc1

1: C1-S2-C3-C4 64°; S2-C3-C4-O5 -108°; C3-C4-C6-O7 31°; C4-C6-C8-C9 62°; C6-C8-C9-C10 67° | 0.00
2: C1-S2-C3-C4 -78°; S2-C3-C4-O5 -92°; C3-C4-C6-O7 27°; C4-C6-C8-C9 82°; C6-C8-C9-C10 92° | 1.97
3: C1-S2-C3-C4 98°; S2-C3-C4-O5 105°; C3-C4-C6-O7 -30°; C4-C6-C8-C9 -76°; C6-C8-C9-C10 98° | 1.99
4: C1-S2-C3-C4 73°; S2-C3-C4-O5 -93°; C3-C4-C6-O7 8°; C4-C6-C8-C9 -85°; C6-C8-C9-C10 -76° | 2.10
5: C1-S2-C3-C4 72°; S2-C3-C4-O5 -97°; C3-C4-C6-O7 24°; C4-C6-C8-C9 -178°; C6-C8-C9-C10 -81° | 2.77

O=C(CB(O)O)/N=C/[SiH3]

1: O1-C2-C3-B4 -119°; C2-C3-B4-O5 -36°; C3-B4-O5-H12 2°; C3-B4-O6-H13 178°; O1-C2-N7-C8 -41°; hydrogen bond O5-H···N7 1.99 Å | 0.00
2: O1-C2-C3-B4 -117°; C2-C3-B4-O5 144°; C3-B4-O5-H12 -4°; C3-B4-O6-H13 3°; O1-C2-N7-C8 -40°; hydrogen bond O6-H···N7 2.01 Å | 2.54
3: O1-C2-C3-B4 97°; C2-C3-B4-O5 13°; C3-B4-O5-H12 -180°; C3-B4-O6-H13 2°; O1-C2-N7-C8 -63° | 3.87
4: O1-C2-C3-B4 96°; C2-C3-B4-O5 12°; C3-B4-O5-H12 -180°; C3-B4-O6-H13 -179°; O1-C2-N7-C8 -61° | 6.40

O=C(Nc1nccnn1)Nc1ccnc2ccncc12

1: O1-C2-N3-C4 180°; C2-N3-C4-N5 180°; O1-C2-N10-C11 0°; C2-N10-C11-C12 0°; hydrogen bond N10-H···N9 1.86 Å | 0.00
2: O1-C2-N3-C4 180°; C2-N3-C4-N5 1°; O1-C2-N10-C11 0°; C2-N10-C11-C12 0°; hydrogen bond N10-H···N5 1.88 Å | 0.91
3: O1-C2-N3-C4 -174°; C2-N3-C4-N5 179°; O1-C2-N10-C11 9°; C2-N10-C11-C12 123°; hydrogen bond N10-H···N9 1.90 Å | 4.15
4: O1-C2-N3-C4 -174°; C2-N3-C4-N5 -1°; O1-C2-N10-C11 11°; C2-N10-C11-C12 123°; hydrogen bond N10-H···N5 1.93 Å | 5.56